Distorted molecules, calculated positions (bohr) and forces (hartree/bohr, ±0.00018). Atoms in the order of the SMILES, hydrogens last

C[Si](C)(C)C[C@@H](C=O)CC#N

Energy above the relaxed shape: 0.3492 hartree

{"atoms": ["C", "Si", "C", "C", "C", "C", "C", "O", "C", "C", "N", "H", "H", "H", "H", "H", "H", "H", "H", "H", "H", "H", "H", "H", "H", "H"],
 "positions": [[-2.493, -3.242, 0.84], [-1.056, -1.584, -1.633], [-3.17, 1.372, -3.021], [0.144, -3.13, -4.38], [2.132, -0.122, -0.318], [2.103, 2.386, 1.988], [0.889, 4.568, 0.788], [-0.453, 5.702, 1.964], [0.818, 1.715, 3.912], [2.258, -0.908, 5.052], [3.4, -2.451, 5.814], [-1.103, -4.628, 1.986], [-3.4, -1.887, 1.836], [-3.686, -3.984, -0.325], [-4.703, 0.371, -3.614], [-3.29, 2.363, -1.423], [-1.655, 2.461, -4.165], [1.075, -2.449, -5.868], [-1.5, -4.671, -5.077], [1.251, -4.918, -3.018], [3.402, -1.087, 0.106], [2.788, 1.002, -2.255], [4.291, 2.667, 1.93], [1.552, 5.076, -1.498], [-1.147, 1.199, 3.841], [1.414, 2.861, 5.314]],
 "forces": [[0.1086, -0.0373, 0.0597], [0.0575, 0.1071, -0.0181], [0.1179, -0.0382, -0.0094], [-0.0629, -0.1628, 0.0789], [-0.2118, 0.2324, -0.1085], [0.1444, -0.0165, -0.2707], [0.1262, -0.0622, -0.1363], [-0.1247, 0.1118, 0.0777], [-0.0423, -0.1593, 0.1879], [-0.128, 0.1783, -0.0824], [0.0971, -0.1357, 0.065], [-0.041, 0.0332, -0.0281], [-0.0278, 0.0357, 0.0439], [-0.0904, -0.0742, -0.0512], [-0.0464, -0.0076, -0.0318], [-0.0264, 0.0463, 0.0623], [-0.038, -0.0249, 0.0016], [0.0424, 0.0268, -0.0521], [0.0375, 0.0446, 0.0084], [-0.0127, 0.05, -0.0483], [0.2033, -0.1639, 0.0729], [-0.0103, -0.0255, 0.0463], [-0.041, -0.0009, 0.0175], [-0.0169, -0.0107, 0.0542], [-0.0046, 0.0096, -0.0035], [-0.0098, 0.0436, 0.064]]}

Bond to hydrogen, length, relaxed length, force on H away from its neighbour:
C1–H12 2.273 2.061 -0.0595
C1–H13 1.911 2.060 0.0614
C1–H14 1.825 2.064 0.1219
C3–H15 1.925 2.062 0.0507
C3–H16 1.884 2.061 0.0789
C3–H17 2.189 2.062 -0.0395
C4–H18 1.883 2.061 0.0718
C4–H19 2.359 2.063 -0.0578
C4–H20 2.505 2.061 -0.0675
C5–H21 1.650 2.067 0.2710
C5–H22 2.334 2.070 -0.0536
C6–H23 2.207 2.072 -0.0412
C7–H24 2.434 2.090 -0.0577
C9–H25 2.033 2.056 0.0021
C9–H26 1.906 2.056 0.0702

CC#CC/C(=N\CBr)OC

Energy above the relaxed shape: 0.0135 hartree

{"atoms": ["C", "C", "C", "C", "C", "N", "C", "Br", "O", "C", "H", "H", "H", "H", "H", "H", "H", "H", "H", "H"],
 "positions": [[-2.752, 0.58, -6.471], [-1.44, -0.482, -4.29], [-0.349, -1.36, -2.494], [0.95, -2.385, -0.278], [1.421, -0.365, 1.687], [-0.151, 0.613, 3.219], [-2.712, -0.213, 3.08], [-3.252, -3.357, 5.012], [3.839, 0.358, 1.68], [4.49, 2.297, 3.447], [-4.358, -0.594, -6.997], [-3.449, 2.468, -6.048], [-1.492, 0.707, -8.089], [-0.18, -3.884, 0.574], [2.765, -3.183, -0.822], [-3.94, 1.138, 4.001], [-3.305, -0.586, 1.412], [6.494, 2.629, 3.169], [4.102, 1.672, 5.364], [3.402, 3.998, 3.067]],
 "forces": [[-0.0008, -0.0003, 0.0001], [-0.0002, 0.0002, 0.0], [0.0001, -0.0001, 0.0005], [-0.0001, -0.0003, -0.0001], [0.0001, 0.0, -0.0004], [0.0016, 0.0013, 0.0019], [0.0377, 0.0261, 0.1112], [-0.0001, -0.0003, 0.0002], [0.0005, 0.0002, 0.0001], [0.0002, 0.0002, -0.0004], [0.0003, 0.0002, 0.0001], [0.0001, 0.0, 0.0], [0.0004, 0.0001, -0.0004], [-0.0001, -0.0001, 0.0], [-0.0002, 0.0001, 0.0], [0.0008, 0.0003, 0.0017], [-0.04, -0.0273, -0.1147], [-0.0004, -0.0001, 0.0001], [0.0, -0.0001, 0.0001], [0.0001, -0.0001, 0.0001]]}

Bond to hydrogen, length, relaxed length, force on H away from its neighbour:
C1–H11 2.058 2.058 -0.0004
C1–H12 2.057 2.057 0.0000
C1–H13 2.055 2.055 0.0006
C4–H14 2.062 2.062 0.0001
C4–H15 2.056 2.056 -0.0002
C7–H16 2.045 2.045 0.0005
C7–H17 1.809 2.056 0.1245
C10–H18 2.050 2.050 -0.0004
C10–H19 2.053 2.053 0.0001
C10–H20 2.055 2.055 -0.0002